Computed conformers (gas phase, atoms numbered as in the SMILES, hydrogens last, ±0.004 eV)

O/N=C/[C@@H]1SCCC[C@@H](Sc2cccc3ccccc23)[C@@H]1S:

| conformer | shape | ΔE (eV) |
| --- | --- | --- |
| 1 | H23-O1-N2-C3 -180°; N2-C3-C4-S5 -126°; C8-C9-S10-C11 -67°; C9-S10-C11-C12 111°; C9-C21-S22-H41 60° | 0.000 |
| 2 | H23-O1-N2-C3 -178°; N2-C3-C4-S5 -120°; C8-C9-S10-C11 -173°; C9-S10-C11-C12 -108°; C9-C21-S22-H41 -92° | 0.071 |
| 3 | H23-O1-N2-C3 -177°; N2-C3-C4-S5 -111°; C8-C9-S10-C11 -167°; C9-S10-C11-C12 77°; C9-C21-S22-H41 -94° | 0.076 |
| 4 | H23-O1-N2-C3 -179°; N2-C3-C4-S5 1°; C8-C9-S10-C11 -67°; C9-S10-C11-C12 111°; C9-C21-S22-H41 57° | 0.081 |
| 5 | H23-O1-N2-C3 180°; N2-C3-C4-S5 131°; C8-C9-S10-C11 -141°; C9-S10-C11-C12 -118°; C9-C21-S22-H41 -64° | 0.138 |

O/N=C/[C@@H]1SCCC[C@@H](Sc2cccc3ccccc23)[C@H]1S:

| conformer | shape | ΔE (eV) |
| --- | --- | --- |
| 1 | H23-O1-N2-C3 180°; N2-C3-C4-S5 126°; C8-C9-S10-C11 -175°; C9-S10-C11-C12 -109°; C9-C21-S22-H41 -54° | 0.000 |
| 2 | H23-O1-N2-C3 175°; N2-C3-C4-S5 121°; C8-C9-S10-C11 -83°; C9-S10-C11-C12 104°; C9-C21-S22-H41 79° | 0.089 |
| 3 | H23-O1-N2-C3 -179°; N2-C3-C4-S5 132°; C8-C9-S10-C11 -159°; C9-S10-C11-C12 78°; C9-C21-S22-H41 -59° | 0.106 |
| 4 | H23-O1-N2-C3 -180°; N2-C3-C4-S5 109°; C8-C9-S10-C11 -172°; C9-S10-C11-C12 -108°; C9-C21-S22-H41 -50° | 0.217 |
| 5 | H23-O1-N2-C3 -179°; N2-C3-C4-S5 108°; C8-C9-S10-C11 -174°; C9-S10-C11-C12 59°; C9-C21-S22-H41 -65° | 0.256 |

O/N=C/[C@@H]1SCCC[C@H](Sc2cccc3ccccc23)[C@@H]1S:

| conformer | shape | ΔE (eV) |
| --- | --- | --- |
| 1 | H23-O1-N2-C3 180°; N2-C3-C4-S5 -110°; C8-C9-S10-C11 173°; C9-S10-C11-C12 107°; C9-C21-S22-H41 -117° | 0.000 |
| 2 | H23-O1-N2-C3 -179°; N2-C3-C4-S5 -113°; C8-C9-S10-C11 171°; C9-S10-C11-C12 -25°; C9-C21-S22-H41 67° | 0.037 |
| 3 | H23-O1-N2-C3 -179°; N2-C3-C4-S5 127°; C8-C9-S10-C11 179°; C9-S10-C11-C12 107°; C9-C21-S22-H41 -166° | 0.060 |
| 4 | H23-O1-N2-C3 -179°; N2-C3-C4-S5 -124°; C8-C9-S10-C11 71°; C9-S10-C11-C12 76°; C9-C21-S22-H41 86° | 0.088 |
| 5 | H23-O1-N2-C3 179°; N2-C3-C4-S5 -4°; C8-C9-S10-C11 74°; C9-S10-C11-C12 74°; C9-C21-S22-H41 155° | 0.126 |

COCCO[N+](=O)[O-]:

| conformer | shape | ΔE (eV) |
| --- | --- | --- |
| 1 | C1-O2-C3-C4 -179°; O2-C3-C4-O5 67°; C3-C4-O5-N6 79°; C4-O5-N6-O7 -178° | 0.000 |
| 2 | C1-O2-C3-C4 178°; O2-C3-C4-O5 -72°; C3-C4-O5-N6 179°; C4-O5-N6-O7 -180° | 0.001 |
| 3 | C1-O2-C3-C4 180°; O2-C3-C4-O5 176°; C3-C4-O5-N6 82°; C4-O5-N6-O7 -178° | 0.018 |
| 4 | C1-O2-C3-C4 -179°; O2-C3-C4-O5 -180°; C3-C4-O5-N6 -180°; C4-O5-N6-O7 0° | 0.019 |
| 5 | C1-O2-C3-C4 -175°; O2-C3-C4-O5 67°; C3-C4-O5-N6 -93°; C4-O5-N6-O7 166° | 0.028 |

C=Cc1cccc(OCCC)c1:

| conformer | shape | ΔE (eV) |
| --- | --- | --- |
| 1 | C1-C2-C3-C4 0°; C6-C7-O8-C9 -1°; C7-O8-C9-C10 -178°; O8-C9-C10-C11 63° | 0.000 |
| 2 | C1-C2-C3-C4 -173°; C6-C7-O8-C9 -1°; C7-O8-C9-C10 -179°; O8-C9-C10-C11 64° | 0.004 |
| 3 | C1-C2-C3-C4 -2°; C6-C7-O8-C9 180°; C7-O8-C9-C10 179°; O8-C9-C10-C11 -64° | 0.007 |
| 4 | C1-C2-C3-C4 -5°; C6-C7-O8-C9 1°; C7-O8-C9-C10 178°; O8-C9-C10-C11 180° | 0.007 |

COc1cc(C(=O)OCCO)c2c(c1C)CCN2C:

| conformer | shape | ΔE (eV) |
| --- | --- | --- |
| 1 | C1-O2-C3-C4 0°; C4-C5-C6-O7 24°; C5-C6-O8-C9 -156°; C6-O8-C9-C10 84°; O8-C9-C10-O11 55° | 0.000 |
| 2 | C1-O2-C3-C4 0°; C4-C5-C6-O7 147°; C5-C6-O8-C9 175°; C6-O8-C9-C10 179°; O8-C9-C10-O11 63° | 0.067 |
| 3 | C1-O2-C3-C4 0°; C4-C5-C6-O7 9°; C5-C6-O8-C9 -178°; C6-O8-C9-C10 -73°; O8-C9-C10-O11 93°; hydrogen bond O11-H···O7 1.90 Å | 0.139 |
| 4 | C1-O2-C3-C4 -1°; C4-C5-C6-O7 4°; C5-C6-O8-C9 178°; C6-O8-C9-C10 83°; O8-C9-C10-O11 179° | 0.233 |
| 5 | C1-O2-C3-C4 0°; C4-C5-C6-O7 -169°; C5-C6-O8-C9 -178°; C6-O8-C9-C10 -83°; O8-C9-C10-O11 -68° | 0.234 |